Calculated conformers (isolated molecules, atoms numbered as in the SMILES, hydrogens last, ±0.1 kcal/mol)

CS(=O)(=O)C[C@H](CC=O)S(C)(=O)=O:

conformer,shape,energy above the lowest (kcal/mol)
1,C1-S2-C5-C6 -74°; S2-C5-C6-C7 -79°; C5-C6-C7-C8 148°; C6-C7-C8-O9 2°; C5-C6-S10-C11 -175°,0.00
2,C1-S2-C5-C6 -172°; S2-C5-C6-C7 -79°; C5-C6-C7-C8 166°; C6-C7-C8-O9 -7°; C5-C6-S10-C11 -130°,0.00
3,C1-S2-C5-C6 178°; S2-C5-C6-C7 39°; C5-C6-C7-C8 62°; C6-C7-C8-O9 13°; C5-C6-S10-C11 86°,0.11
4,C1-S2-C5-C6 -64°; S2-C5-C6-C7 -59°; C5-C6-C7-C8 96°; C6-C7-C8-O9 19°; C5-C6-S10-C11 -69°,0.40
5,C1-S2-C5-C6 -75°; S2-C5-C6-C7 -80°; C5-C6-C7-C8 -54°; C6-C7-C8-O9 -2°; C5-C6-S10-C11 57°,0.89

CS(=O)(=O)C[C@H](CCl)CC=O:

conformer,shape,energy above the lowest (kcal/mol)
1,C1-S2-C5-C6 -76°; S2-C5-C6-C7 -83°; C5-C6-C7-Cl8 -66°; C5-C6-C9-C10 -70°; C6-C9-C10-O11 -2°,0.00
2,C1-S2-C5-C6 167°; S2-C5-C6-C7 -180°; C5-C6-C7-Cl8 63°; C5-C6-C9-C10 54°; C6-C9-C10-O11 13°,0.44
3,C1-S2-C5-C6 63°; S2-C5-C6-C7 -176°; C5-C6-C7-Cl8 -66°; C5-C6-C9-C10 -94°; C6-C9-C10-O11 -23°,0.67
4,C1-S2-C5-C6 175°; S2-C5-C6-C7 -157°; C5-C6-C7-Cl8 -60°; C5-C6-C9-C10 -169°; C6-C9-C10-O11 2°,0.68

CS(=O)(=O)C[C@H](CN)CC=O:

conformer,shape,energy above the lowest (kcal/mol)
1,C1-S2-C5-C6 61°; S2-C5-C6-C7 -178°; C5-C6-C7-N8 175°; C6-C7-N8-H20 172°; C5-C6-C9-C10 -93°,0.00
2,C1-S2-C5-C6 174°; S2-C5-C6-C7 60°; C5-C6-C7-N8 48°; C6-C7-N8-H20 149°; C5-C6-C9-C10 -158°,0.63
3,C1-S2-C5-C6 62°; S2-C5-C6-C7 -179°; C5-C6-C7-N8 57°; C6-C7-N8-H20 154°; C5-C6-C9-C10 -92°,0.80
4,C1-S2-C5-C6 -155°; S2-C5-C6-C7 -62°; C5-C6-C7-N8 174°; C6-C7-N8-H20 -74°; C5-C6-C9-C10 -68°,1.22
5,C1-S2-C5-C6 172°; S2-C5-C6-C7 -173°; C5-C6-C7-N8 -42°; C6-C7-N8-H20 -178°; C5-C6-C9-C10 48°; hydrogen bond N8-H···O11 2.11 Å,1.31

CS(=O)(=O)C[C@H](F)CC=O:

conformer,shape,energy above the lowest (kcal/mol)
1,C1-S2-C5-C6 -64°; S2-C5-C6-F7 69°; C5-C6-C8-C9 -63°; C6-C8-C9-O10 -6°,0.00
2,C1-S2-C5-C6 64°; S2-C5-C6-F7 177°; C5-C6-C8-C9 -92°; C6-C8-C9-O10 -24°,0.36
3,C1-S2-C5-C6 75°; S2-C5-C6-F7 -73°; C5-C6-C8-C9 58°; C6-C8-C9-O10 -8°,1.11
4,C1-S2-C5-C6 175°; S2-C5-C6-F7 -175°; C5-C6-C8-C9 52°; C6-C8-C9-O10 0°,1.30
5,C1-S2-C5-C6 -68°; S2-C5-C6-F7 64°; C5-C6-C8-C9 -162°; C6-C8-C9-O10 12°,1.31

CS(=O)(=O)C[C@H](O)CC=O:

conformer,shape,energy above the lowest (kcal/mol)
1,C1-S2-C5-C6 -77°; S2-C5-C6-O7 -73°; C5-C6-O7-H17 58°; C5-C6-C8-C9 -70°; C6-C8-C9-O10 0°; hydrogen bond O7-H···O3 2.02 Å,0.00
2,C1-S2-C5-C6 74°; S2-C5-C6-O7 -72°; C5-C6-O7-H17 175°; C5-C6-C8-C9 179°; C6-C8-C9-O10 -6°; hydrogen bond O7-H···O10 2.08 Å,0.58
3,C1-S2-C5-C6 -163°; S2-C5-C6-O7 73°; C5-C6-O7-H17 -56°; C5-C6-C8-C9 -60°; C6-C8-C9-O10 -7°; hydrogen bond O7-H···O3 2.05 Å,0.94
4,C1-S2-C5-C6 167°; S2-C5-C6-O7 -172°; C5-C6-O7-H17 174°; C5-C6-C8-C9 179°; C6-C8-C9-O10 -7°; hydrogen bond O7-H···O10 2.09 Å,1.59

C[S@](=O)[C@@H](CC=O)CC(=O)O:

conformer,shape,energy above the lowest (kcal/mol)
1,C1-S2-C4-C5 62°; S2-C4-C5-C6 -102°; C4-C5-C6-O7 8°; S2-C4-C8-C9 171°; C4-C8-C9-O10 1°,0.00
2,C1-S2-C4-C5 51°; S2-C4-C5-C6 -95°; C4-C5-C6-O7 0°; S2-C4-C8-C9 -95°; C4-C8-C9-O10 -122°; hydrogen bond O11-H···O3 1.69 Å,0.25
3,C1-S2-C4-C5 85°; S2-C4-C5-C6 -169°; C4-C5-C6-O7 2°; S2-C4-C8-C9 71°; C4-C8-C9-O10 7°,0.48
4,C1-S2-C4-C5 165°; S2-C4-C5-C6 -170°; C4-C5-C6-O7 -3°; S2-C4-C8-C9 108°; C4-C8-C9-O10 -113°; hydrogen bond O11-H···O7 1.85 Å,1.00
5,C1-S2-C4-C5 163°; S2-C4-C5-C6 -171°; C4-C5-C6-O7 -2°; S2-C4-C8-C9 111°; C4-C8-C9-O10 -20°,1.31